## Conformers, computed (gas phase, atoms numbered as in the SMILES, hydrogens last, ±0.004 eV)

### C=C[C@@H](O/C=C\c1cccs1)c1cccs1

conformer	shape	energy above the lowest (eV)
1	C1-C2-C3-O4 124°; C2-C3-O4-C5 -71°; C3-O4-C5-C6 178°; C5-C6-C7-C8 1°; C2-C3-C12-C13 30°	0.000
2	C1-C2-C3-O4 -125°; C2-C3-O4-C5 -166°; C3-O4-C5-C6 -157°; C5-C6-C7-C8 -6°; C2-C3-C12-C13 -91°	0.017
3	C1-C2-C3-O4 125°; C2-C3-O4-C5 -73°; C3-O4-C5-C6 170°; C5-C6-C7-C8 -1°; C2-C3-C12-C13 -145°	0.028
4	C1-C2-C3-O4 121°; C2-C3-O4-C5 -176°; C3-O4-C5-C6 170°; C5-C6-C7-C8 1°; C2-C3-C12-C13 114°	0.028
5	C1-C2-C3-O4 1°; C2-C3-O4-C5 76°; C3-O4-C5-C6 -177°; C5-C6-C7-C8 2°; C2-C3-C12-C13 163°	0.061

### N#Cc1n[nH]nc1C#CCC(=O)[C@@H]1CCC[C@@H]2CCC[C@H]2C1

conformer	shape	energy above the lowest (eV)
1	C9-C10-C11-O12 -145°; C10-C11-C13-C14 -173°	0.000
2	C9-C10-C11-O12 137°; C10-C11-C13-C14 83°	0.089
3	C9-C10-C11-O12 -150°; C10-C11-C13-C14 46°	0.093
4	C9-C10-C11-O12 144°; C10-C11-C13-C14 -58°	0.103
5	C9-C10-C11-O12 -146°; C10-C11-C13-C14 46°	0.116

### N#Cc1n[nH]nc1C#CCC(=O)[C@@H]1CCC[C@H]2CCC[C@@H]2C1

conformer	shape	energy above the lowest (eV)
1	C9-C10-C11-O12 -136°; C10-C11-C13-C14 40°	0.000
2	C9-C10-C11-O12 129°; C10-C11-C13-C14 87°	0.026
3	C9-C10-C11-O12 130°; C10-C11-C13-C14 86°	0.026
4	C9-C10-C11-O12 -126°; C10-C11-C13-C14 36°	0.056
5	C9-C10-C11-O12 141°; C10-C11-C13-C14 -132°	0.070